Enthalpies of homolysis (calculated, gas phase, 298.15 K, ±1.9 kJ/mol)

**COC(=O)CC(C)c1ccccc1**

bond: radicals formed; enthalpy of homolysis (kJ/mol)
- C-H: COC(=O)CC(C)c1cc[c]cc1 + hydrogen atom ([H]); 472
- C-H: COC(=O)CC(C)c1c[c]ccc1 + hydrogen atom ([H]); 471
- C-H: COC(=O)CC(C)c1[c]cccc1 + hydrogen atom ([H]); 468
- C-H: [CH2]C(CC(=O)OC)c1ccccc1 + hydrogen atom ([H]); 425
- C-C: C[CH]CC(=O)OC + phenyl radical ([c]1ccccc1); 425
- C-O: methoxy radical (C[O]) + CC(C[C]=O)c1ccccc1; 421
- C-H: [CH2]OC(=O)CC(C)c1ccccc1 + hydrogen atom ([H]); 416
- C-H: COC(=O)[CH]C(C)c1ccccc1 + hydrogen atom ([H]); 397
- C-C: CO[C]=O + [CH2]C(C)c1ccccc1; 394
- C-H: COC(=O)C[C](C)c1ccccc1 + hydrogen atom ([H]); 367
- C-O: methyl radical ([CH3]) + CC(CC([O])=O)c1ccccc1; 367
- C-C: COC(=O)C[CH]c1ccccc1 + methyl radical ([CH3]); 330
- C-C: [CH2]C(=O)OC + C[CH]c1ccccc1; 306

**COC(C)CC#N**

- C-C: [CH2]C(C)OC + [C]#N; 512
- C-H: [CH2]C(CC#N)OC + hydrogen atom ([H]); 429
- C-H: [CH2]OC(C)CC#N + hydrogen atom ([H]); 401
- C-H: CO[C](C)CC#N + hydrogen atom ([H]); 400
- C-H: COC(C)[CH]C#N + hydrogen atom ([H]); 392
- C-C: CO[CH]CC#N + methyl radical ([CH3]); 366
- C-O: methoxy radical (C[O]) + C[CH]CC#N; 365
- C-O: methyl radical ([CH3]) + CC([O])CC#N; 354
- C-C: C[CH]OC + [CH2]C#N; 332

**COC(C)CC(=O)O**

- C-O: COC(C)C[C]=O + hydroxyl radical ([OH]); 459
- O-H: COC(C)CC([O])=O + hydrogen atom ([H]); 458
- C-H: [CH2]C(CC(=O)O)OC + hydrogen atom ([H]); 428
- C-H: [CH2]OC(C)CC(=O)O + hydrogen atom ([H]); 401
- C-H: COC(C)[CH]C(=O)O + hydrogen atom ([H]); 401
- C-H: CO[C](C)CC(=O)O + hydrogen atom ([H]); 400
- C-C: [CH2]C(C)OC + O=[C]O; 394
- C-C: CO[CH]CC(=O)O + methyl radical ([CH3]); 364
- C-O: methoxy radical (C[O]) + C[CH]CC(=O)O; 361
- C-O: methyl radical ([CH3]) + CC([O])CC(=O)O; 354
- C-C: C[CH]OC + [CH2]C(=O)O; 344

**COC(C)CC(C)(C)C**

- C-H: [CH2]C(C)(C)CC(C)OC + hydrogen atom ([H]); 428
- C-H: [CH2]C(CC(C)(C)C)OC + hydrogen atom ([H]); 426
- C-H: COC(C)[CH]C(C)(C)C + hydrogen atom ([H]); 411
- C-H: [CH2]OC(C)CC(C)(C)C + hydrogen atom ([H]); 396
- C-H: CO[C](C)CC(C)(C)C + hydrogen atom ([H]); 394
- C-C: [CH2]C(C)OC + tert-butyl radical (C[C](C)C); 359
- C-C: COC(C)C[C](C)C + methyl radical ([CH3]); 357
- C-O: methoxy radical (C[O]) + C[CH]CC(C)(C)C; 354
- C-C: CO[CH]CC(C)(C)C + methyl radical ([CH3]); 352
- C-C: C[CH]OC + [CH2]C(C)(C)C; 351
- C-O: methyl radical ([CH3]) + CC([O])CC(C)(C)C; 345

**COC(C)CC(C)C**

- C-H: [CH2]C(CC(C)C)OC + hydrogen atom ([H]); 426
- C-H: [CH2]C(C)CC(C)OC + hydrogen atom ([H]); 425
- C-H: COC(C)[CH]C(C)C + hydrogen atom ([H]); 419
- C-H: COC(C)C[C](C)C + hydrogen atom ([H]); 404
- C-H: [CH2]OC(C)CC(C)C + hydrogen atom ([H]); 401
- C-H: CO[C](C)CC(C)C + hydrogen atom ([H]); 396
- C-C: [CH2]C(C)OC + isopropyl radical (C[CH]C); 371
- C-C: C[CH]CC(C)OC + methyl radical ([CH3]); 369
- C-O: methoxy radical (C[O]) + C[CH]CC(C)C; 359
- C-C: CO[CH]CC(C)C + methyl radical ([CH3]); 359
- C-C: C[CH]OC + [CH2]C(C)C; 356
- C-O: methyl radical ([CH3]) + CC(C)CC(C)[O]; 351

**COC(C)CC(F)(F)F**

- C-F: COC(C)C[C](F)F + fluorine atom ([F]); 530
- C-H: [CH2]C(CC(F)(F)F)OC + hydrogen atom ([H]); 427
- C-H: COC(C)[CH]C(F)(F)F + hydrogen atom ([H]); 425
- C-C: [CH2]C(C)OC + F[C](F)F; 423
- C-H: [CH2]OC(C)CC(F)(F)F + hydrogen atom ([H]); 401
- C-H: CO[C](C)CC(F)(F)F + hydrogen atom ([H]); 394
- C-C: C[CH]OC + [CH2]C(F)(F)F; 365
- C-C: CO[CH]CC(F)(F)F + methyl radical ([CH3]); 356
- C-O: methoxy radical (C[O]) + C[CH]CC(F)(F)F; 355
- C-O: methyl radical ([CH3]) + CC([O])CC(F)(F)F; 353

**COC(C)CC(N)=O**

- N-H: COC(C)CC([NH])=O + hydrogen atom ([H]); 472
- C-H: [CH2]C(CC(N)=O)OC + hydrogen atom ([H]); 428
- C-N: COC(C)C[C]=O + amino radical ([NH2]); 419
- C-H: [CH2]OC(C)CC(N)=O + hydrogen atom ([H]); 402
- C-H: COC(C)[CH]C(N)=O + hydrogen atom ([H]); 401
- C-H: CO[C](C)CC(N)=O + hydrogen atom ([H]); 396
- C-C: [CH2]C(C)OC + N[C]=O; 376
- C-O: methoxy radical (C[O]) + C[CH]CC(N)=O; 366
- C-C: CO[CH]CC(N)=O + methyl radical ([CH3]); 362
- C-O: methyl radical ([CH3]) + CC([O])CC(N)=O; 353
- C-C: C[CH]OC + [CH2]C(N)=O; 350

**COC(C)CN(C)C**

- C-H: [CH2]C(CN(C)C)OC + hydrogen atom ([H]); 429
- C-H: [CH2]OC(C)CN(C)C + hydrogen atom ([H]); 399
- C-H: CO[C](C)CN(C)C + hydrogen atom ([H]); 393
- C-H: [CH2]N(C)CC(C)OC + hydrogen atom ([H]); 387
- C-H: COC(C)[CH]N(C)C + hydrogen atom ([H]); 385
- C-C: CO[CH]CN(C)C + methyl radical ([CH3]); 358
- C-O: methoxy radical (C[O]) + C[CH]CN(C)C; 356
- C-O: methyl radical ([CH3]) + CC([O])CN(C)C; 335
- C-N: [CH2]C(C)OC + C[N]C; 333
- C-N: C[N]CC(C)OC + methyl radical ([CH3]); 323
- C-C: C[CH]OC + [CH2]N(C)C; 319